Reaction enthalpies from bond strengths, computed (gas phase, 298.15 K, bond dissociation enthalpies in kJ/mol, ±2 kJ/mol)

CC(=O)Oc1ccc(S)s1 + O (water) -> Oc1ccc(S)s1 + CC(=O)O (acetic acid): ΔH -8 kJ/mol
  broken: C-O in CC(=O)Oc1ccc(S)s1 414, O-H in O (water) 496
  formed: C-O in Oc1ccc(S)s1 461, O-H in CC(=O)O (acetic acid) 457